Geometry, computed (isolated molecules, Å, at the energy minimum):

30
C15H12N2O
H -1.3962 3.2561 -1.7574
C 0.2608 2.1364 -0.9844
N -2.5058 -2.1265 2.7688
H 1.0399 -3.1866 -0.0215
C -1.8735 0.0292 2.8448
H 1.1775 1.4641 -4.6725
H -0.9838 -4.0299 1.2161
C -1.3855 -2.0412 1.9897
H 2.5718 0.5286 -2.8592
C 1.3872 1.3735 -1.2849
H -1.8444 1.0774 3.0811
O 2.7102 -1.5100 -0.6719
H -3.0356 -2.9586 2.9423
C 1.9915 -0.7091 -0.1084
C -2.7952 -0.8777 3.2806
C -0.6838 -2.9920 1.2565
C 1.7052 1.1322 -2.6219
C 0.7840 -1.1710 0.6495
N 0.1190 -0.2538 1.3492
H 3.3003 0.9099 -0.4265
H -0.0004 2.3050 0.0513
C 0.9177 1.6550 -3.6407
C -0.2005 2.4236 -3.3335
H -0.8124 2.8326 -4.1250
C -0.9576 -0.6917 2.0140
C 0.4262 -2.5306 0.5765
H -3.6481 -0.7407 3.9216
C 2.2457 0.7810 -0.1908
H 2.0129 1.2525 0.7600
C -0.5270 2.6621 -2.0033
SMILES: O=C(Cc1ccccc1)c1ccc2[nH]ccc2n1

33
C18H14O
C 3.0969 2.0824 -1.2445
H 3.3818 0.8379 2.5871
C 1.9631 -0.7540 2.5134
H 2.0836 -1.0266 3.5521
C 1.5008 0.2932 -1.5701
H -3.9730 0.7681 -2.3982
H -2.9667 1.9215 1.6011
C -1.4305 -2.2264 0.1003
C 2.2083 1.3579 -2.0673
C -3.5481 1.4855 -0.4194
H 0.4904 -2.2792 2.1440
H 3.6486 2.9174 -1.6529
C -2.2072 -0.9408 -0.0565
C -2.2626 -0.0028 0.9730
H 2.0848 1.6447 -3.1019
C 1.6438 -0.0980 -0.2137
H -1.3929 -2.5121 1.1502
C -3.4944 0.5559 -1.4525
C -2.8239 -0.6483 -1.2728
C 1.0537 -1.4666 1.7060
H -2.7749 -1.3686 -2.0793
C 2.5328 0.6380 0.6154
C -2.9302 1.2037 0.7939
H 0.8355 -0.2616 -2.2129
H -1.7758 -0.2157 1.9160
H 3.9288 2.2773 0.7125
C -0.0340 -1.9981 -0.4542
H -4.0684 2.4225 -0.5588
H -1.8855 -3.0288 -0.4760
O 0.2757 -2.4151 -1.5505
C 2.6847 0.2783 1.9771
C 3.2546 1.7279 0.0688
C 0.9006 -1.1695 0.3705
SMILES: O=C(Cc1ccccc1)c1cccc2ccccc12

22
C10H8N2OS
C -0.7015 0.0368 0.8662
H 1.1758 -0.3784 1.8167
C 0.7871 -1.8389 0.3066
C -2.6087 1.7843 -0.1847
C 3.3545 -0.0604 -1.5018
C 0.3266 -0.9277 1.4160
H 4.0004 0.8010 -1.5711
C -1.9749 -0.4259 0.5341
N 3.4048 -0.9983 -2.4242
H -3.3478 2.4612 -0.5892
C -0.3873 1.3773 0.6577
N 2.4850 -0.1854 -0.4623
S 2.3112 -2.1550 -2.0225
C -1.3393 2.2490 0.1388
H -2.2176 -1.4702 0.6834
H -1.0879 3.2890 -0.0137
H -0.1099 -1.5564 2.1894
O 0.3282 -2.9432 0.1099
H 0.6058 1.7334 0.8956
C 1.8291 -1.3114 -0.6182
H -3.9092 0.0757 -0.2390
C -2.9245 0.4436 0.0122
SMILES: O=C(Cc1ccccc1)c1ncns1

23
C10H9N3O
O 1.4904 -0.6343 -2.1346
C 0.7903 0.1968 -1.5910
H 2.1047 -1.9677 2.9950
C -2.4274 0.0076 -3.1209
C -0.6081 0.3550 -2.0343
H -0.9902 1.3730 1.0716
C 0.2261 -0.9522 3.2236
H 2.3262 1.1750 -0.5317
H -0.0301 -1.4619 4.1414
H -0.6924 -1.2061 -3.4452
H -3.1467 -0.4138 -3.7996
N -1.1619 -0.4494 -2.9783
N -2.6450 1.0267 -2.3230
C 1.4257 -1.2365 2.5794
C -0.6409 -0.0090 2.6829
C 0.8933 0.3734 0.8586
N -1.4801 1.2485 -1.6293
C -0.3111 0.6503 1.5035
C 1.2481 1.0590 -0.4427
H 2.6872 -0.8018 0.8965
H -1.5749 0.2156 3.1785
C 1.7561 -0.5781 1.4007
H 0.7606 2.0301 -0.5010
SMILES: O=C(Cc1ccccc1)c1nnc[nH]1

32
C15H15NO
C 2.3354 -0.4162 -2.9500
C 1.7920 -2.7524 -2.7874
H 2.8306 -1.2125 1.1526
H 2.4207 0.6612 -1.0958
N -0.2623 0.0054 0.9917
H -0.1184 3.0166 1.4789
C -1.0824 -1.0181 0.5024
C 2.2421 -0.2961 -1.5689
H 1.6169 -3.7107 -3.2556
H 2.1814 -1.7360 -4.6378
H 1.3376 -2.1518 1.1403
H -3.8369 1.5667 2.3643
H -3.2255 -1.1747 0.1973
C -0.9045 2.4180 1.9328
C -2.3186 3.0190 1.7028
H 1.4455 -3.4952 -0.8040
H -0.6626 2.3236 2.9937
C -2.3673 0.7453 1.0335
C 2.1104 -1.6445 -3.5634
C -3.3005 1.8404 1.4527
O 1.7085 0.9525 1.5778
C 1.1210 -0.0130 1.1454
C 1.9188 -1.4032 -0.7841
H -4.0485 2.0938 0.7023
H -2.2878 3.6419 0.8096
H -2.6348 3.6496 2.5312
H -0.6608 -1.9390 0.1443
H 2.5827 0.4498 -3.5472
C 1.6954 -2.6297 -1.4051
C -1.0819 1.0800 1.3017
C -2.3801 -0.5934 0.5235
C 1.8337 -1.2773 0.7204
SMILES: O=C(Cc1ccccc1)n1ccc2c1CCC2

29
C13H8BrF3N2O2
F 2.6371 2.4629 0.6664
H -3.3916 2.1943 -1.4105
C 0.6307 -2.7292 -0.7407
N 0.9487 -2.8241 -2.0258
Br -2.6367 -2.1466 0.8751
O 1.9213 0.4844 0.2395
F 3.6986 1.3194 -0.8139
N 1.5833 -1.8099 -2.6070
C -2.7674 1.6662 -0.7044
C -1.7114 2.3142 -0.0748
H 2.4291 0.0365 -2.4555
H 0.4941 0.2329 2.4822
H -1.5082 3.3544 -0.2836
O 0.7461 -2.6238 2.1695
H -3.8514 -0.1851 -0.8921
C -1.1417 0.2757 1.1212
F 1.7582 2.1199 -1.2669
C 0.9038 -1.6186 0.0611
H 0.1196 -3.5809 -0.3142
C -2.2230 -0.3411 0.4884
C -0.9129 1.6211 0.8252
C 1.9002 -0.7260 -1.9056
C -0.2553 -0.4566 2.0899
C 0.4931 -1.6458 1.5072
C 2.5006 1.5831 -0.3054
H -0.8214 -0.8484 2.9349
C 1.5778 -0.5879 -0.5555
H -0.0917 2.1270 1.3154
C -3.0296 0.3320 -0.4199
SMILES: O=C(Cc1ccccc1Br)c1cnncc1OC(F)(F)F